Calculated enthalpies of isomers of C7H13NO2 (isolated molecules, 298.15 K, ±0.2 kcal/mol):

isomer: relative enthalpy (kcal/mol)
C=C[C@@H](N)OC/C=C\OC: 0.7
C=C[C@@H](N)OC/C=C/OC: 0.0